## Reaction energies, computed (isolated molecules, 298.15 K, ±0.02 eV)

| reaction | type | ΔH (eV) |
| --- | --- | --- |
| O=Cn1ncnn1 + hydrogen ([H][H]) -> OCn1ncnn1 | hydrogenation of the C=O bond | -0.795 |
| O=Cn1ncnn1 + water (O) -> OC(O)n1ncnn1 | hydration of the carbonyl group | -0.256 |
| O=Cn1ncnn1 + nitric acid (O[N+](=O)[O-]) -> O=Cn1nnc([N+](=O)[O-])n1 + water (O) | nitration of the aromatic ring with nitric acid | -0.685 |
| O=Cn1ncnn1 + methanol (CO) -> COC(O)n1ncnn1 | addition of methanol to the carbonyl group | -0.498 |
| O=Cn1ncnn1 + hydrogen peroxide (OO) -> O=C(O)n1ncnn1 + water (O) | oxidation of the C(=O)-H group with hydrogen peroxide | -3.532 |
| O=Cn1ncnn1 + hydrogen cyanide (C#N) -> N#CC(O)n1ncnn1 | addition of hydrogen cyanide to the carbonyl group | -0.255 |
| O=Cn1ncnn1 + chlorine (ClCl) -> O=Cn1nnc(Cl)n1 + hydrogen chloride (Cl) | chlorination of the aromatic ring | -1.063 |
| O=Cn1ncnn1 + hydroxylamine (NO) -> ON=Cn1ncnn1 + water (O) | oxime formation | -0.299 |